**Bond dissociation enthalpies (calculated, gas phase, 298.15 K, ±2 kJ/mol)**

CN(C=CN)Cc1ccc(C#N)cc1

bond: radicals formed, bond dissociation enthalpy (kJ/mol)
- C-C: CN(C=CN)Cc1cc[c]cc1 + [C]#N, 562.1
- C-H: CN(C=CN)Cc1c[c]c(C#N)cc1 + [H], 477.6
- C-H: CN(C=CN)Cc1[c]cc(C#N)cc1 + [H], 473.9
- C-H: CN(C=[C]N)Cc1ccc(C#N)cc1 + [H], 447.4
- C-H: CN([C]=CN)Cc1ccc(C#N)cc1 + [H], 441.9
- C-N: [CH]=CN(C)Cc1ccc(C#N)cc1 + [NH2], 426.9
- C-C: [CH2]N(C)C=CN + N#Cc1cc[c]cc1, 403.9
- C-N: C[N]Cc1ccc(C#N)cc1 + [CH]=CN, 395.0
- C-H: [CH2]N(C=CN)Cc1ccc(C#N)cc1 + [H], 389.1
- C-H: CN([CH]c1ccc(C#N)cc1)C=CN + [H], 336.7
- N-H: CN(C=C[NH])Cc1ccc(C#N)cc1 + [H], 335.1
- C-N: [CH3] + N#Cc1ccc(C[N]C=CN)cc1, 242.2
- C-N: C[N]C=CN + [CH2]c1ccc(C#N)cc1, 192.9

CN(C=CO)CCCO

- C-H: CN(C=[C]O)CCCO + [H], 464.5
- C-O: [CH]=CN(C)CCCO + [OH], 459.9
- C-H: CN([C]=CO)CCCO + [H], 436.1
- O-H: CN(C=CO)CCC[O] + [H], 424.1
- C-H: CN(C=CO)C[CH]CO + [H], 415.3
- C-O: [CH2]CCN(C)C=CO + [OH], 404.9
- C-H: CN([CH]CCO)C=CO + [H], 403.8
- C-N: C[N]CCCO + [CH]=CO, 395.8
- C-H: CN(C=CO)CC[CH]O + [H], 395.2
- C-H: [CH2]N(C=CO)CCCO + [H], 386.8
- C-C: [CH2]CN(C)C=CO + [CH2]O, 371.7
- C-C: [CH2]N(C)C=CO + [CH2]CO, 362.2
- O-H: CN(C=C[O])CCCO + [H], 307.6
- C-N: C[N]C=CO + [CH2]CCO, 261.2
- C-N: [CH3] + OC=C[N]CCCO, 251.2